## Molecules in contact (calculated, isolated molecules, best geometry found, against the relaxed molecules far apart, ±0.4 kJ/mol)

pair: binding energy (kJ/mol) | closest contact
Cl[C@@H]1CCN1 with thiophene, c1ccsc1: 18 | H···C 2.74 Å
C#CC(=C)C=C with acetonitrile, CC#N: 18 | H···N 3.04 Å
O[C@@H]1CCCO1 with furan, c1ccoc1: 19 | H···C 2.47 Å
C[S@@](=O)CF with chloromethane, CCl: 23 | O···H 2.25 Å
N#CCCC=S with methylamine, CN: 24 | H···H 2.44 Å
FC(F)(F)CBr with pyrrole, c1cc[nH]c1: 25 | H···C 2.57 Å
CC(O)(O)CN with c1cnc[nH]1: 29 | H···N 1.88 Å
CC(=O)C(Cl)Cl with OC=O: 36 | O···H 1.81 Å